## Calculated enthalpies of homolysis (gas phase, 298.15 K, from a machine-learned potential, ±1.9 kJ/mol)

### CC(CN(C)C)C(N)=O

bond	radicals formed	enthalpy of homolysis (kJ/mol)
C-C	methyl radical, [CH3] + CN(C)C[CH]C(N)=O	353.1
C-C	C[CH]C(N)=O + [CH2]N(C)C	321.5
C-N	[CH2]C(C)C(N)=O + C[N]C	345.7
C-N	C[N]CC(C)C(N)=O + methyl radical, [CH3]	327.6
C-C	C[CH]CN(C)C + N[C]=O	368.4
C-N	CC([C]=O)CN(C)C + amino radical, [NH2]	423.9
C-H	[CH2]C(CN(C)C)C(N)=O + hydrogen atom, [H]	426.2
C-H	C[C](CN(C)C)C(N)=O + hydrogen atom, [H]	381.0
C-H	CC([CH]N(C)C)C(N)=O + hydrogen atom, [H]	388.6
C-H	[CH2]N(C)CC(C)C(N)=O + hydrogen atom, [H]	404.9
N-H	CC(CN(C)C)C([NH])=O + hydrogen atom, [H]	473.6

### CC(CC#N)N=[N+]=[N-]

bond	radicals formed	enthalpy of homolysis (kJ/mol)
C-C	methyl radical, [CH3] + N#CC[CH]N=[N+]=[N-]	352.4
C-C	C[CH]N=[N+]=[N-] + [CH2]C#N	308.7
C-C	[CH2]C(C)N=[N+]=[N-] + [C]#N	506.6
C-N	C[CH]CC#N + [N]=[N+]=[N-]	305.0
C-H	[CH2]C(CC#N)N=[N+]=[N-] + hydrogen atom, [H]	433.6
C-H	C[C](CC#N)N=[N+]=[N-] + hydrogen atom, [H]	380.7
C-H	CC([CH]C#N)N=[N+]=[N-] + hydrogen atom, [H]	396.4

### C=CC=CN(C)C

bond	radicals formed	enthalpy of homolysis (kJ/mol)
C-C	vinyl radical, [CH]=C + [CH]=CN(C)C	491.6
C-N	[CH]=CC=C + C[N]C	406.1
C-N	C=CC=C[N]C + methyl radical, [CH3]	261.0
C-H	[CH]=CC=CN(C)C + hydrogen atom, [H]	467.6
C-H	C=[C]C=CN(C)C + hydrogen atom, [H]	425.9
C-H	C=C[C]=CN(C)C + hydrogen atom, [H]	438.5
C-H	C=CC=[C]N(C)C + hydrogen atom, [H]	446.6
C-H	[CH2]N(C)C=CC=C + hydrogen atom, [H]	377.7